Deprotonation enthalpies (computed, isolated molecules, 298.15 K, from a machine-learned potential, ±0.5 kcal/mol):

CCP(=O)(O)O:

ion formed: atom, deprotonation enthalpy (kcal/mol)
CCP(=O)([O-])O: O, 333.1

CSCC(=O)C=C(O)B(O)O:

CSCC(=O)C=C([O-])B(O)O: O, 327.4
CSCC(=O)C=C(O)B([O-])O: O, 340.3
CS[CH-]C(=O)C=C(O)B(O)O: C, 341.8